## Calculated bonds broken and formed (gas phase, 298.15 K, bond dissociation enthalpies in kJ/mol, from a machine-learned potential, ±2 kJ/mol)

NC(=O)COC(=O)C(N)Cc1ccccc1 + hydrogen sulfide, S -> thiophenol, Sc1ccccc1 + CC(N)C(=O)OCC(N)=O; broken C-C in NC(=O)COC(=O)C(N)Cc1ccccc1 442.7, S-H in hydrogen sulfide, S 380.5; formed C-S in thiophenol, Sc1ccccc1 366.4, C-H in CC(N)C(=O)OCC(N)=O 427.9; ΔH 823.2 - 794.3 = 28.9 kJ/mol

CC(=O)N1CCC(O)CC1 + hydrogen peroxide, OO -> OC1CCN(O)CC1 + acetic acid, CC(=O)O; broken N-C in CC(=O)N1CCC(O)CC1 382.6, O-O in hydrogen peroxide, OO 209.5; formed N-O in OC1CCN(O)CC1 264.9, C-O in acetic acid, CC(=O)O 457.5; ΔH 592.1 - 722.4 = -130.3 kJ/mol

CC(C)(C)C=CCC1CO1 + hydrogen peroxide, OO -> water, O + CC(C)(C)C=CC(O)C1CO1; broken H-C in CC(C)(C)C=CCC1CO1 354.1, O-O in hydrogen peroxide, OO 209.5; formed H-O in water, O 496.4, C-O in CC(C)(C)C=CC(O)C1CO1 341.0; ΔH 563.6 - 837.4 = -273.8 kJ/mol

N#Cc1cccc(NC(=O)CF)c1 + hydrogen chloride, Cl -> N#Cc1cc(NC(=O)CF)ccc1Cl + hydrogen, [H][H]; broken C-H in N#Cc1cccc(NC(=O)CF)c1 482.5, Cl-H in hydrogen chloride, Cl 431.1; formed C-Cl in N#Cc1cc(NC(=O)CF)ccc1Cl 405.8, H-H in hydrogen, [H][H] 435.4; ΔH 913.6 - 841.2 = 72.4 kJ/mol